Conformers of COc1cncc(/N=C/[C@@H]2CC[C@H]3CCCCNC[C@H]32)n1, computed (isolated molecules, atoms numbered as in the SMILES, hydrogens last, machine-learned potential, ±0.4 kJ/mol)

{"conformer": "1", "shape": "C1-O2-C3-C4 179°; C6-C7-N8-C9 158°; N8-C9-C10-C11 -146°", "delta_e_kj_per_mol": 0.00}
{"conformer": "2", "shape": "C1-O2-C3-C4 -180°; C6-C7-N8-C9 160°; N8-C9-C10-C11 123°", "delta_e_kj_per_mol": 1.31}
{"conformer": "3", "shape": "C1-O2-C3-C4 180°; C6-C7-N8-C9 160°; N8-C9-C10-C11 -124°", "delta_e_kj_per_mol": 3.44}
{"conformer": "4", "shape": "C1-O2-C3-C4 180°; C6-C7-N8-C9 -156°; N8-C9-C10-C11 120°", "delta_e_kj_per_mol": 7.10}
{"conformer": "5", "shape": "C1-O2-C3-C4 -180°; C6-C7-N8-C9 58°; N8-C9-C10-C11 9°", "delta_e_kj_per_mol": 7.70}